Isomers (calculated, gas phase, 298.15 K)

C17H22ClN3OS (±0.3 kcal/mol):

isomer: relative enthalpy (kcal/mol)
- CN(CCCO)c1nc(/C=C\Cl)c2c(c1C#N)C[C@@](C)(S)CC2: 0.0
- CN(CCCO)c1nc(/C=C/Cl)c2c(c1C#N)C[C@@](C)(S)CC2: 0.8

C7H10O2 (±0.19 kcal/mol):

- CC(=O)C[C@@H]1C[C@@H]1C=O: 0.0
- CC(=O)C[C@@H]1C[C@H]1C=O: 0.7

C8H12 (±0.18 kcal/mol):

- C=C[C@@H]1C[C@H]1C1CC1: 0.0
- C=C[C@@H]1C[C@@H]1C1CC1: 0.8

C5H11NO3 (±0.4 kcal/mol):

- CN(C)[C@@H](O)[C@@H](O)C=O: 0.0
- CO[C@@](N)(O)C[C@H]1CO1: 10.5
- COCC(=O)[C@@H](O)CN: 0.5